Calculated vibrations (gas phase, harmonic)

**CC(C)CSSCc1ccncc1, C10H15NS2**

Frequencies (harmonic, cm-1): 14, 42, 47, 60, 82, 149, 165, 203, 229, 240, 279, 310, 336, 345, 384, 413, 428, 492, 523, 573, 675, 694, 719, 759, 818, 828, 841, 877, 881, 895, 935, 970, 977, 979, 1003, 1008, 1090, 1100, 1101, 1144, 1152, 1203, 1230, 1240, 1242, 1260, 1279, 1281, 1362, 1368, 1378, 1406, 1421, 1444, 1461, 1466, 1495, 1499, 1510, 1517, 1530, 1610, 1645, 3025, 3026, 3028, 3040, 3054, 3097, 3102, 3110, 3114, 3122, 3122, 3170, 3172, 3189, 3196
Zero-point energy: 611.2 kJ/mol
Entropy at 298.15 K (vibrations below 60 cm^-1 counted as 60): 502.3 J/(mol K)
Rotational constants (GHz): 0.789, 0.515, 0.386

**CCN1CC[C@@H](F)C1, C6H12FN**

Frequencies (harmonic, cm-1): 36, 100, 171, 228, 262, 363, 413, 430, 435, 579, 693, 811, 817, 871, 912, 958, 980, 999, 1021, 1083, 1098, 1123, 1142, 1191, 1216, 1228, 1249, 1276, 1312, 1334, 1341, 1360, 1372, 1402, 1410, 1428, 1475, 1500, 1500, 1507, 1517, 1527, 2922, 2942, 2966, 3045, 3064, 3073, 3093, 3096, 3114, 3122, 3127, 3139
Zero-point energy: 468.8 kJ/mol
Entropy at 298.15 K (vibrations below 60 cm^-1 counted as 60): 371.3 J/(mol K)
Rotational constants (GHz): 4.072, 1.294, 1.115